# Conformers of C#C[C@H]([C@H](CO)OCC)[C@]1(C(N)=O)CC[C@@](Cl)(OC)N1 (computed, isolated molecules, atoms numbered as in the SMILES, hydrogens last, ±0.1 kcal/mol)

conformer: shape, relative energy (kcal/mol)
- 1: C2-C3-C4-C5 -74°; C3-C4-C5-O6 63°; C4-C5-O6-H26 -76°; C3-C4-O7-C8 -130°; C4-O7-C8-C9 178°; hydrogen bond O6-H···O13 1.95 Å; hydrogen bond N20-H···O7 1.94 Å, 0.00
- 2: C2-C3-C4-C5 77°; C3-C4-C5-O6 -60°; C4-C5-O6-H26 -42°; C3-C4-O7-C8 -147°; C4-O7-C8-C9 178°, 2.36
- 3: C2-C3-C4-C5 -51°; C3-C4-C5-O6 -75°; C4-C5-O6-H26 85°; C3-C4-O7-C8 -166°; C4-O7-C8-C9 -105°; hydrogen bond O6-H···O13 1.89 Å; hydrogen bond N20-H···O7 1.95 Å, 2.86
- 4: C2-C3-C4-C5 64°; C3-C4-C5-O6 -79°; C4-C5-O6-H26 43°; C3-C4-O7-C8 -177°; C4-O7-C8-C9 62°, 4.14
- 5: C2-C3-C4-C5 -84°; C3-C4-C5-O6 -86°; C4-C5-O6-H26 88°; C3-C4-O7-C8 -175°; C4-O7-C8-C9 63°; hydrogen bond O6-H···O13 1.80 Å; hydrogen bond N20-H···O7 2.04 Å, 5.47